Bond dissociation enthalpy by substituent, computed (gas phase, 298.15 K, ±0.5 kcal/mol)

substituent	molecule	product	bond dissociation enthalpy (kcal/mol)
formyl	COc1ccc2c(C=O)c[nH]c2c1	COc1[c]cc2c(C=O)c[nH]c2c1 + [H]	113.0
trifluoromethyl	COc1ccc2c(C(F)(F)F)c[nH]c2c1	COc1[c]cc2c(C(F)(F)F)c[nH]c2c1 + [H]	113.4
methoxy	COc1ccc2c(OC)c[nH]c2c1	COc1[c]cc2c(OC)c[nH]c2c1 + [H]	113.5
bromo	COc1ccc2c(Br)c[nH]c2c1	COc1[c]cc2c(Br)c[nH]c2c1 + [H]	113.5
chloro	COc1ccc2c(Cl)c[nH]c2c1	COc1[c]cc2c(Cl)c[nH]c2c1 + [H]	113.5

substituent	molecule	product	bond dissociation enthalpy (kcal/mol)
isopropyl	CC(C)CNCN	CC(C)C[N]CN + [H]	93.0
vinyl	C=CCNCN	C=CC[N]CN + [H]	94.0
phenyl	NCNCc1ccccc1	NC[N]Cc1ccccc1 + [H]	94.2
methoxycarbonyl	COC(=O)CNCN	COC(=O)C[N]CN + [H]	97.2
hydroxy	NCNCO	NC[N]CO + [H]	97.9